Conformers, calculated (isolated molecules, atoms numbered as in the SMILES, hydrogens last, ±0.1 kcal/mol)

CSCOC(=O)[C@@H](O)[N+](=O)[O-]:

| conformer | shape | relative energy (kcal/mol) |
| --- | --- | --- |
| 1 | C1-S2-C3-O4 -67°; S2-C3-O4-C5 -79°; C3-O4-C5-O6 -11°; O4-C5-C7-O8 162°; C5-C7-O8-H18 30°; hydrogen bond O8-H···O6 2.19 Å | 0.00 |
| 2 | C1-S2-C3-O4 67°; S2-C3-O4-C5 -177°; C3-O4-C5-O6 -5°; O4-C5-C7-O8 171°; C5-C7-O8-H18 25°; hydrogen bond O8-H···O6 2.15 Å | 1.17 |
| 3 | C1-S2-C3-O4 -85°; S2-C3-O4-C5 95°; C3-O4-C5-O6 -3°; O4-C5-C7-O8 172°; C5-C7-O8-H18 25°; hydrogen bond O8-H···O6 2.14 Å | 1.26 |
| 4 | C1-S2-C3-O4 -71°; S2-C3-O4-C5 107°; C3-O4-C5-O6 5°; O4-C5-C7-O8 -7°; C5-C7-O8-H18 38° | 2.71 |

18
CSCOC(=O)[C@@H](O)[N+](=O)[O-] conformer 1, 0.00 kcal/mol
C 1.3555 -0.0394 2.4260
S 0.6250 1.4767 1.7771
C -1.0071 0.8572 1.4213
O -0.9930 -0.1220 0.3572
C -0.9142 0.3705 -0.8713
O -1.0399 1.5190 -1.1997
C -0.5999 -0.7142 -1.8987
O -0.9063 -0.3154 -3.1564
N 0.9174 -0.9620 -1.7450
O 1.2478 -1.7567 -0.8801
O 1.6535 -0.3250 -2.4675
H 0.8193 -0.3749 3.3109
H 2.3792 0.2025 2.6994
H 1.3638 -0.8155 1.6650
H -1.4225 0.3241 2.2704
H -1.6335 1.6990 1.1409
H -1.0554 -1.6675 -1.6547
H -0.7895 0.6435 -3.1950

18
CSCOC(=O)[C@@H](O)[N+](=O)[O-] conformer 2, 1.17 kcal/mol
C -0.2177 -0.5939 2.8929
S 1.4151 -1.1389 2.3584
C 1.0690 -1.3691 0.6361
O 0.8052 -0.0783 0.0246
C 0.4624 -0.1231 -1.2513
O 0.4322 -1.0973 -1.9561
C 0.0415 1.2489 -1.7771
O -0.1180 1.2322 -3.1234
N -1.2897 1.5488 -1.0642
O -1.2334 2.2538 -0.0721
O -2.2830 1.0254 -1.5306
H -0.9614 -1.3611 2.6891
H -0.1574 -0.4322 3.9657
H -0.4877 0.3381 2.4039
H 0.1969 -1.9998 0.4764
H 1.9381 -1.8192 0.1633
H 0.7054 2.0441 -1.4553
H -0.3174 0.3216 -3.3804

18
CSCOC(=O)[C@@H](O)[N+](=O)[O-] conformer 3, 1.26 kcal/mol
C 0.9563 0.9695 2.6925
S 1.3663 -0.7664 2.4193
C 1.5314 -0.8247 0.6486
O 0.2795 -1.0129 -0.0609
C -0.3305 0.0812 -0.4831
O 0.0146 1.2203 -0.3076
C -1.5836 -0.2481 -1.2936
O -2.2945 0.8738 -1.5771
N -1.0745 -0.9127 -2.5810
O -0.5582 -0.1727 -3.3980
O -1.2082 -2.1190 -2.6707
H 1.6589 1.6122 2.1696
H 1.0503 1.1309 3.7638
H -0.0575 1.1972 2.3800
H 2.1090 -1.7112 0.4110
H 2.0175 0.0706 0.2708
H -2.1986 -1.0067 -0.8207
H -1.6782 1.6186 -1.5629

18
CSCOC(=O)[C@@H](O)[N+](=O)[O-] conformer 4, 2.71 kcal/mol
C -0.8228 -0.2650 -2.3169
S -2.2479 -0.7862 -1.3422
C -2.0638 0.2953 0.0576
O -0.9376 -0.0854 0.8869
C 0.1345 0.7050 0.8328
O 0.2364 1.7439 0.2430
C 1.2990 0.0871 1.6131
O 1.0100 -1.0431 2.3180
N 2.3422 -0.2155 0.5329
O 3.3433 0.4690 0.4985
O 2.0596 -1.1352 -0.2207
H -0.8461 0.8088 -2.4849
H 0.1069 -0.5550 -1.8334
H -0.8996 -0.7815 -3.2702
H -1.9322 1.3288 -0.2479
H -2.9459 0.1814 0.6791
H 1.7635 0.8266 2.2559
H 0.4006 -1.5789 1.7984

C=C[C@@H]1C[C@@H](C(N)=O)CCC1=O:

| conformer | shape | relative energy (kcal/mol) |
| --- | --- | --- |
| 1 | C1-C2-C3-C4 -108°; C4-C5-C6-N7 -58°; C5-C6-N7-H20 -174° | 0.00 |
| 2 | C1-C2-C3-C4 -108°; C4-C5-C6-N7 -172°; C5-C6-N7-H20 174° | 0.18 |
| 3 | C1-C2-C3-C4 -6°; C4-C5-C6-N7 -123°; C5-C6-N7-H20 -176° | 0.77 |
| 4 | C1-C2-C3-C4 -125°; C4-C5-C6-N7 -110°; C5-C6-N7-H20 177° | 0.97 |
| 5 | C1-C2-C3-C4 147°; C4-C5-C6-N7 118°; C5-C6-N7-H20 180° | 1.57 |